## Reaction energies (computed, gas phase, 298.15 K, ±2 kJ/mol)

| reaction | type | ΔH (kJ/mol) |
| --- | --- | --- |
| OC1CC(F)CO1 → FC1C=COC1 + O | loss of water | 60.0 |
| OC1CC(F)CO1 + ClCl → OC1(Cl)CC(F)CO1 + Cl | chlorination of a saturated carbon | -138.2 |